# Effects of one substituent (calculated, gas phase, 298.15 K, from a machine-learned potential, ±0.5 kcal/mol)

## Bond dissociation enthalpy

substituent    molecule                      product                               bond dissociation enthalpy (kcal/mol)
methoxy        COCOC(=O)C(O)Cc1ccccc1        COCOC(=O)C([O])Cc1ccccc1 + [H]        108.5
tert-butyl     CC(C)(C)COC(=O)C(O)Cc1ccccc1  CC(C)(C)COC(=O)C([O])Cc1ccccc1 + [H]  108.6
dimethylamino  CN(C)COC(=O)C(O)Cc1ccccc1     CN(C)COC(=O)C([O])Cc1ccccc1 + [H]     109.3
ethynyl        C#CCOC(=O)C(O)Cc1ccccc1       C#CCOC(=O)C([O])Cc1ccccc1 + [H]       109.9
acetyl         CC(=O)COC(=O)C(O)Cc1ccccc1    CC(=O)COC(=O)C([O])Cc1ccccc1 + [H]    110.1

## Deprotonation enthalpy

substituent  molecule              product               deprotonation enthalpy (kcal/mol)
formyl       NCc1cc(C=O)[nH]n1     NCc1cc(C=O)[n-]n1     336.9
acetyl       CC(=O)c1cc(CN)n[nH]1  CC(=O)c1cc(CN)n[n-]1  339.5
bromo        NCc1cc(Br)[nH]n1      NCc1cc(Br)[n-]n1      339.9
methylthio   CSc1cc(CN)n[nH]1      CSc1cc(CN)n[n-]1      344.8
methoxy      COc1cc(CN)n[nH]1      COc1cc(CN)n[n-]1      348.3

## Hydration of the carbonyl group with O

substituent      molecule          product             reaction enthalpy (kcal/mol)
carboxy          O=C(O)CC(=O)CF    O=C(O)CC(O)(O)CF    -10.4
methoxy          COCC(=O)CF        COCC(O)(O)CF        -9.9
trifluoromethyl  O=C(CF)CC(F)(F)F  OC(O)(CF)CC(F)(F)F  -8.1
hydroxymethyl    O=C(CF)CCO        OCCC(O)(O)CF        -7.5
isopropyl        CC(C)CC(=O)CF     CC(C)CC(O)(O)CF     -5.1